# Geometry (computed, isolated molecules, Å, at the energy minimum)

## CC(C)(C)CC(=O)C(=O)Cc1cccs1, C12H16O2S

Rotational constants (GHz): 0.792, 0.405, 0.357

31
CC(C)(C)CC(=O)C(=O)Cc1cccs1 C12H16O2S
H -1.414 -0.987 -3.653
C 0.294 1.654 0.579
O 2.612 1.082 0.678
C 0.648 -1.543 -3.345
H -0.706 1.607 2.427
H 2.892 1.805 -1.737
H 0.901 0.836 2.438
H 1.213 -1.408 1.273
C -0.139 0.523 -2.652
H 0.710 -2.529 -3.774
H 1.334 2.670 -1.736
C 1.833 1.730 -1.504
C -0.685 -0.420 1.673
C -2.037 -0.266 0.982
H -2.702 0.375 1.562
S 2.036 -0.813 -2.662
H 0.065 -1.169 3.566
C -0.022 0.964 1.872
O -0.476 2.388 -0.004
H -1.512 -0.379 3.680
H -0.855 1.313 -2.479
H -1.381 -1.995 2.980
C 1.697 1.446 -0.023
C -0.889 -1.025 3.059
C -0.440 -0.720 -3.273
C 0.211 -1.342 0.847
C 1.172 0.622 -2.271
H -2.512 -1.242 0.875
H -0.217 -2.345 0.820
H -1.933 0.170 -0.012
H 0.301 -1.001 -0.186

## N[C@@H]1CC[C@H](c2ccco2)C1, C9H13NO

Rotational constants (GHz): 2.463, 0.755, 0.678

24
N[C@@H]1CC[C@H](c2ccco2)C1 C9H13NO
C -1.055 -0.188 1.203
C -0.158 2.677 -2.290
C 0.643 -1.859 0.903
O -0.329 0.556 -1.617
H 1.312 -2.571 1.388
C 0.026 1.305 -0.530
H -1.280 -2.267 1.884
H -1.656 0.405 1.889
H -0.166 3.548 -2.920
C 0.215 0.570 0.745
N 0.254 -2.428 -0.385
H -0.708 0.964 -3.613
C -0.435 1.410 -2.675
H -1.678 -0.415 0.338
H -0.390 -3.197 -0.254
H -0.215 -1.735 -0.956
H 1.866 -0.500 -0.271
C 1.335 -0.512 0.678
C 0.143 2.608 -0.890
C -0.527 -1.481 1.819
H 0.414 3.418 -0.236
H 0.482 1.316 1.492
H 2.060 -0.331 1.470
H -0.151 -1.292 2.828

## CN(c1ccc2cnsc2c1)[C@@]12NCO[C@@H]1CCCO2, C14H17N3O2S

Rotational constants (GHz): 0.645, 0.198, 0.183

37
CN(c1ccc2cnsc2c1)[C@@]12NCO[C@@H]1CCCO2 C14H17N3O2S
C -1.615 -0.400 -0.063
H 1.061 2.701 0.908
H -3.223 2.104 -0.153
N -1.169 1.869 -0.425
H 3.132 1.054 -2.908
C -2.532 1.594 -0.821
C 1.509 -1.281 -0.229
H -3.653 -0.389 1.890
C 1.909 0.925 -1.154
S 2.701 -3.444 -1.616
H -2.871 -1.588 2.924
H 0.573 1.992 2.444
H 4.149 -1.395 -4.023
C 2.280 -1.811 -1.268
C -0.903 0.821 0.559
C 1.307 0.088 -0.185
C 1.103 1.795 1.517
N 0.502 0.627 0.866
H -2.720 -2.156 0.428
N 3.599 -3.074 -2.968
H -0.813 -0.180 2.989
H -1.161 -2.024 1.234
H 1.765 1.995 -1.088
H -2.707 1.895 -1.852
C 2.680 0.404 -2.171
H 1.073 -1.908 0.535
H -0.559 1.697 -1.217
H -0.967 -0.842 -0.824
H 2.139 1.557 1.743
O -2.753 0.177 -0.691
C -2.694 -0.835 2.156
C -1.778 0.244 2.693
C -2.047 -1.461 0.930
O -1.575 1.257 1.711
C 2.867 -0.985 -2.241
H -2.211 0.760 3.546
C 3.603 -1.784 -3.175

## C#COC(=O)c1cnccc1CS[C@@H]1CCCCCNC1, C16H20N2O2S

Rotational constants (GHz): 0.450, 0.169, 0.142

41
C#COC(=O)c1cnccc1CS[C@@H]1CCCCCNC1 C16H20N2O2S
H 0.442 3.243 0.571
C -2.146 -3.117 2.072
H 0.257 3.911 -3.505
C 1.142 -1.884 0.584
H 2.560 0.411 -2.783
H -0.180 -0.268 7.276
C -0.246 -2.013 3.235
C 0.318 3.740 -1.395
N 0.418 2.764 -0.315
H 1.471 1.958 -4.159
H -0.382 -3.126 -1.273
C 1.821 1.021 -2.259
H 2.459 2.903 -3.070
H 1.853 -2.196 1.343
S 1.059 -0.079 0.757
C -0.797 -1.101 5.269
H -0.918 -0.349 -0.534
H 1.165 4.421 -1.297
C 0.578 0.161 -1.984
H -0.598 4.344 -1.319
H -1.094 1.701 0.676
C -0.874 -2.548 2.007
C -0.618 1.738 -0.306
H -2.632 -4.107 -0.970
O 0.914 -1.966 3.501
C -0.073 0.341 -0.609
H 1.540 -2.145 -0.396
N -2.770 -3.672 1.032
C 0.341 3.103 -2.775
C -0.476 -0.658 6.336
C -2.116 -3.661 -0.130
C -0.851 -3.111 -0.298
H -0.187 0.337 -2.748
H -0.559 2.499 -2.911
C -0.191 -2.538 0.782
H -1.406 1.967 -1.030
H 2.266 1.303 -1.308
C 1.571 2.268 -3.115
H 0.843 -0.893 -2.082
O -1.228 -1.568 4.117
H -2.678 -3.131 3.013

## C1CCC(CO[C@@H]2CCNC[C@H]3COCC[C@H]32)CC1, C16H29NO2

Rotational constants (GHz): 0.655, 0.203, 0.173

48
C1CCC(CO[C@@H]2CCNC[C@H]3COCC[C@H]32)CC1 C16H29NO2
H 1.599 1.698 -1.157
C 1.543 -0.438 2.044
H -3.938 2.685 -0.575
H 0.276 -0.397 3.787
C -0.580 3.322 -0.458
H 0.226 3.186 -2.451
H -1.423 1.864 -3.475
H 0.226 3.149 0.257
C -1.924 2.943 0.153
H 0.779 0.807 -2.452
H -0.454 -0.732 1.352
H -3.551 2.933 -2.875
C 0.620 1.350 -1.512
H -1.955 1.157 -1.958
C 1.279 -2.977 -1.400
C 0.497 -2.623 1.388
O 0.047 0.500 -0.538
H 0.701 -3.912 -1.411
H -0.693 -2.080 -1.076
H -3.389 4.345 -0.606
H -2.057 3.435 1.117
C 0.319 -1.770 -1.343
C 0.546 -1.114 1.111
H 2.527 -3.257 1.712
O 1.245 -2.212 3.675
H 3.060 -3.510 -0.572
C -0.302 2.529 -1.753
H -1.924 1.869 0.341
H 2.557 -0.753 1.786
C -2.675 3.160 -2.267
C -3.076 3.316 -0.791
H 1.487 0.647 1.921
H 0.274 -3.889 3.134
H 1.840 -0.508 -0.505
H 2.009 -0.415 4.163
C 1.744 -3.398 0.967
C 0.251 -2.829 2.880
H -0.581 4.393 -0.679
H -2.272 4.104 -2.646
H 1.479 -4.467 0.965
N 2.258 -2.952 -0.318
H 0.249 -1.313 -2.331
C -1.609 2.083 -2.422
H -0.366 -3.041 0.863
C 1.251 -0.806 3.488
H 1.841 -2.941 -2.333
H -0.736 -2.430 3.149
C 0.777 -0.710 -0.348